# Computed proton affinities (isolated molecules, 298.15 K, ±1.9 kJ/mol)

## CCCN(C)C=O

ion formed	atom	proton affinity (kJ/mol)
CCCN(C)C=[OH+]	O	899

## CCCN(C=O)COC

ion formed	atom	proton affinity (kJ/mol)
CCCN(C=[OH+])COC	O	896

## CCCN(C=O)CSC

ion formed	atom	proton affinity (kJ/mol)
CCCN(C=[OH+])CSC	O	888
CCCN(C=O)C[SH+]C	S	853

## CN(C=O)CBr

ion formed	atom	proton affinity (kJ/mol)
CN(C=[OH+])CBr	O	851

## CN(C=O)CC(=O)O

ion formed	atom	proton affinity (kJ/mol)
CN(C=[OH+])CC(=O)O	O	879

## CN(C=O)CC(F)(F)F

ion formed	atom	proton affinity (kJ/mol)
CN(C=[OH+])CC(F)(F)F	O	851

## CN(C=O)CC1CC1

ion formed	atom	proton affinity (kJ/mol)
CN(C=[OH+])CC1CC1	O	900

## CN(C=O)CC1CO1

ion formed	atom	proton affinity (kJ/mol)
CN(C=[OH+])CC1CO1	O	908

## CN(C=O)CCC(=O)O

ion formed	atom	proton affinity (kJ/mol)
CN(C=[OH+])CCC(=O)O	O	901

## CN(C=O)CCF

ion formed	atom	proton affinity (kJ/mol)
CN(C=[OH+])CCF	O	881

## CN(C=O)CCN

ion formed	atom	proton affinity (kJ/mol)
CN(C=O)CC[NH3+]	N	966

## CN(C=O)CCO

ion formed	atom	proton affinity (kJ/mol)
CN(C=[OH+])CCO	O	915